Effects of one substituent, computed (gas phase, 298.15 K, from a machine-learned potential, ±0.03 eV)

Bond dissociation enthalpy:

substituent      molecule                 product                           bond dissociation enthalpy (eV)
vinyl            C=CCCCCOP(=O)(O)O        C=C[CH]CCCOP(=O)(O)O + [H]        3.766
cyano            N#CCCCCOP(=O)(O)O        N#C[CH]CCCOP(=O)(O)O + [H]        4.047
carbamoyl        NC(=O)CCCCOP(=O)(O)O     NC(=O)[CH]CCCOP(=O)(O)O + [H]     4.091
amino            NCCCCOP(=O)(O)O          N[CH]CCCOP(=O)(O)O + [H]          4.107
bromo            O=P(O)(O)OCCCCBr         O=P(O)(O)OCCC[CH]Br + [H]         4.267
benzyl           O=P(O)(O)OCCCCCc1ccccc1  O=P(O)(O)OCCC[CH]Cc1ccccc1 + [H]  4.285
H                CCCCOP(=O)(O)O           [CH2]CCCOP(=O)(O)O + [H]          4.399
trifluoromethyl  O=P(O)(O)OCCCCC(F)(F)F   O=P(O)(O)OCCC[CH]C(F)(F)F + [H]   4.428

Hydrogenation of the C=O bond with [H][H]:

substituent       molecule                product                reaction enthalpy (eV)
trifluoromethoxy  CCC(=O)C(O)OC(F)(F)F    CCC(O)C(O)OC(F)(F)F    -0.769
mercapto          CCC(=O)C(O)S            CCC(O)C(O)S            -0.650
allyl             C=CCC(O)C(=O)CC         C=CCC(O)C(O)CC         -0.646
4-aminophenyl     CCC(=O)C(O)c1ccc(N)cc1  CCC(O)C(O)c1ccc(N)cc1  -0.624
isopropenyl       C=C(C)C(O)C(=O)CC       C=C(C)C(O)C(O)CC       -0.590
H                 CCC(=O)CO               CCC(O)CO               -0.575
trimethylsilyl    CCC(=O)C(O)[Si](C)(C)C  CCC(O)C(O)[Si](C)(C)C  -0.417

Hydrolysis of the C(=O)-N bond with O:

substituent     molecule                             product                                  reaction enthalpy (eV)
hydroxymethyl   O=C(CCO)Nc1cccc(C(=O)O)c1            Nc1cccc(C(=O)O)c1 + O=C(O)CCO            0.067
ethyl           CCCC(=O)Nc1cccc(C(=O)O)c1            CCCC(=O)O + Nc1cccc(C(=O)O)c1            0.074
tert-butyl      CC(C)(C)CC(=O)Nc1cccc(C(=O)O)c1      CC(C)(C)CC(=O)O + Nc1cccc(C(=O)O)c1      0.091
vinyl           C=CCC(=O)Nc1cccc(C(=O)O)c1           C=CCC(=O)O + Nc1cccc(C(=O)O)c1           0.130
acetoxy         CC(=O)OCC(=O)Nc1cccc(C(=O)O)c1       CC(=O)OCC(=O)O + Nc1cccc(C(=O)O)c1       0.151
cyano           N#CCC(=O)Nc1cccc(C(=O)O)c1           N#CCC(=O)O + Nc1cccc(C(=O)O)c1           0.209
nitro           O=C(C[N+](=O)[O-])Nc1cccc(C(=O)O)c1  Nc1cccc(C(=O)O)c1 + O=C(O)C[N+](=O)[O-]  0.213
ethynyl         C#CCC(=O)Nc1cccc(C(=O)O)c1           C#CCC(=O)O + Nc1cccc(C(=O)O)c1           0.231
bromo           O=C(CBr)Nc1cccc(C(=O)O)c1            Nc1cccc(C(=O)O)c1 + O=C(O)CBr            0.238
chloro          O=C(CCl)Nc1cccc(C(=O)O)c1            Nc1cccc(C(=O)O)c1 + O=C(O)CCl            0.243
methylsulfonyl  CS(=O)(=O)CC(=O)Nc1cccc(C(=O)O)c1    CS(=O)(=O)CC(=O)O + Nc1cccc(C(=O)O)c1    0.244
fluoro          O=C(CF)Nc1cccc(C(=O)O)c1             Nc1cccc(C(=O)O)c1 + O=C(O)CF             0.258